Reaction enthalpies from bond strengths, computed (gas phase, 298.15 K, bond dissociation enthalpies in kJ/mol, from a machine-learned potential, ±1.9 kJ/mol)

CC(Br)N=O + methane, C → CCC(Br)N=O + hydrogen, [H][H]; broken C-H in CC(Br)N=O 418.3, C-H in methane, C 438.0; formed C-C in CCC(Br)N=O 370.5, H-H in hydrogen, [H][H] 435.4; ΔH 856.3 - 805.9 = 50.4 kJ/mol

CC(C)(C)C(CBr)N=O + methane, C → CC(CBr)N=O + isobutane, CC(C)C; broken C-C in CC(C)(C)C(CBr)N=O 233.6, C-H in methane, C 438.0; formed C-C in CC(CBr)N=O 253.9, C-H in isobutane, CC(C)C 404.9; ΔH 671.6 - 658.8 = 12.8 kJ/mol

CC(C)N=O + hydrogen bromide, Br → bromomethane, CBr + CCN=O; broken C-C in CC(C)N=O 250.4, Br-H in hydrogen bromide, Br 364.7; formed C-Br in bromomethane, CBr 293.5, C-H in CCN=O 290.0; ΔH 615.1 - 583.5 = 31.6 kJ/mol

CC(CC#N)N=O + bromine, BrBr → N#CCBr + CC(Br)N=O; broken C-C in CC(CC#N)N=O 217.3, Br-Br in bromine, BrBr 192.5; formed C-Br in N#CCBr 242.7, C-Br in CC(Br)N=O 159.3; ΔH 409.8 - 402.0 = 7.8 kJ/mol